# Deprotonation enthalpies, computed (gas phase, 298.15 K, from a machine-learned potential, ±0.5 kcal/mol)

## CNc1coc(F)c1

ion formed: atom; deprotonation enthalpy (kcal/mol)
C[N-]c1coc(F)c1: N; 365.7

## CNc1coc(OC)c1

C[N-]c1coc(OC)c1: N; 370.3

## CNc1csc(Cl)c1

C[N-]c1csc(Cl)c1: N; 360.9